# Calculated proton affinities (gas phase, 298.15 K, ±3 kJ/mol)

## C=CC(OC(=O)CO)c1ccc([N+](=O)[O-])cc1

ion formed	atom	proton affinity (kJ/mol)
C=CC(OC(=[OH+])CO)c1ccc([N+](=O)[O-])cc1	O	833.6
C=CC([OH+]C(=O)CO)c1ccc([N+](=O)[O-])cc1	O	763.9

## C=CC(OC(=O)COC(C)=O)S(C)=O

ion formed	atom	proton affinity (kJ/mol)
C=CC(OC(=O)COC(C)=O)S(C)=[OH+]	O	930.2

## C=CC(OC(=O)COC(C)=O)c1ccc(C)cc1

ion formed	atom	proton affinity (kJ/mol)
C=CC(OC(=[OH+])COC(C)=O)c1ccc(C)cc1	O	876.9

## C=CC(OC(=O)COC)C(=O)OC

ion formed	atom	proton affinity (kJ/mol)
C=CC(OC(=[OH+])COC)C(=O)OC	O	863.1
C=CC(OC(=O)C[OH+]C)C(=O)OC	O	860.5
C=CC(OC(=O)COC)C(=[OH+])OC	O	854.0
C=CC([OH+]C(=O)COC)C(=O)OC	O	804.2

## C=CC(OC(=O)COc1ccccc1)C(C)(C)C

ion formed	atom	proton affinity (kJ/mol)
C=CC(OC(=[OH+])COc1ccccc1)C(C)(C)C	O	865.1
C=CC(OC(=O)C[OH+]c1ccccc1)C(C)(C)C	O	838.4
C=CC([OH+]C(=O)COc1ccccc1)C(C)(C)C	O	804.8

## C=CC(OC(=O)COc1ccccc1)C1CCC1

ion formed	atom	proton affinity (kJ/mol)
C=CC(OC(=[OH+])COc1ccccc1)C1CCC1	O	872.7
C=CC(OC(=O)C[OH+]c1ccccc1)C1CCC1	O	841.3
C=CC([OH+]C(=O)COc1ccccc1)C1CCC1	O	803.1